Bond dissociation enthalpy by substituent (computed, isolated molecules, 298.15 K, machine-learned potential, ±2 kJ/mol):

substituent: molecule; product; bond dissociation enthalpy (kJ/mol)
ethyl: CCC(F)NC(=O)c1ccccc1; CCC(F)NC(=O)c1[c]cccc1 + [H]; 463.2
methylthio: CSC(F)NC(=O)c1ccccc1; CSC(F)NC(=O)c1[c]cccc1 + [H]; 464.1
methoxy: COC(F)NC(=O)c1ccccc1; COC(F)NC(=O)c1[c]cccc1 + [H]; 464.1
acetamido: CC(=O)NC(F)NC(=O)c1ccccc1; CC(=O)NC(F)NC(=O)c1[c]cccc1 + [H]; 464.8
methylsulfonyl: CS(=O)(=O)C(F)NC(=O)c1ccccc1; CS(=O)(=O)C(F)NC(=O)c1[c]cccc1 + [H]; 466.2